Calculated conformers (isolated molecules, atoms numbered as in the SMILES, hydrogens last, machine-learned potential, ±0.1 kcal/mol):

CP(C)CSC(=O)CN:

conformer: shape | ΔE (kcal/mol)
1: C1-P2-C4-S5 -52°; P2-C4-S5-C6 -97°; C4-S5-C6-O7 -4°; S5-C6-C8-N9 161°; C6-C8-N9-H20 49° | 0.00
2: C1-P2-C4-S5 -51°; P2-C4-S5-C6 97°; C4-S5-C6-O7 1°; S5-C6-C8-N9 -176°; C6-C8-N9-H20 60° | 0.03
3: C1-P2-C4-S5 173°; P2-C4-S5-C6 -103°; C4-S5-C6-O7 -4°; S5-C6-C8-N9 159°; C6-C8-N9-H20 50° | 1.02
4: C1-P2-C4-S5 -51°; P2-C4-S5-C6 180°; C4-S5-C6-O7 0°; S5-C6-C8-N9 180°; C6-C8-N9-H20 58° | 1.53
5: C1-P2-C4-S5 -175°; P2-C4-S5-C6 180°; C4-S5-C6-O7 0°; S5-C6-C8-N9 176°; C6-C8-N9-H20 54° | 2.00

CS(=O)(=O)CC(=O)SCC(N)=O:

1: C1-S2-C5-C6 72°; S2-C5-C6-O7 -76°; C5-C6-S8-C9 -169°; C6-S8-C9-C10 79°; S8-C9-C10-N11 -3°; hydrogen bond N11-H···O4 2.17 Å | 0.00
2: C1-S2-C5-C6 -73°; S2-C5-C6-O7 61°; C5-C6-S8-C9 -178°; C6-S8-C9-C10 -89°; S8-C9-C10-N11 80°; hydrogen bond N11-H···O7 2.13 Å | 1.61
3: C1-S2-C5-C6 -77°; S2-C5-C6-O7 -83°; C5-C6-S8-C9 -173°; C6-S8-C9-C10 86°; S8-C9-C10-N11 -82°; hydrogen bond N11-H···O7 2.12 Å | 2.50

CS(=O)(=O)CSC(=O)CC1CCC1:

1: C1-S2-C5-S6 -64°; S2-C5-S6-C7 99°; C5-S6-C7-O8 -3°; S6-C7-C9-C10 -109°; C7-C9-C10-C11 -60° | 0.00
2: C1-S2-C5-S6 -63°; S2-C5-S6-C7 99°; C5-S6-C7-O8 -4°; S6-C7-C9-C10 174°; C7-C9-C10-C11 173° | 0.47
3: C1-S2-C5-S6 122°; S2-C5-S6-C7 -77°; C5-S6-C7-O8 -5°; S6-C7-C9-C10 -95°; C7-C9-C10-C11 71° | 0.52
4: C1-S2-C5-S6 123°; S2-C5-S6-C7 -76°; C5-S6-C7-O8 -8°; S6-C7-C9-C10 -87°; C7-C9-C10-C11 -65° | 0.55
5: C1-S2-C5-S6 121°; S2-C5-S6-C7 -76°; C5-S6-C7-O8 -5°; S6-C7-C9-C10 -98°; C7-C9-C10-C11 59° | 0.84

CS(=O)(=O)CSC(=O)C[C@H]1CO1:

1: C1-S2-C5-S6 62°; S2-C5-S6-C7 -99°; C5-S6-C7-O8 -2°; S6-C7-C9-C10 -108°; C7-C9-C10-C11 -38° | 0.00
2: C1-S2-C5-S6 64°; S2-C5-S6-C7 -99°; C5-S6-C7-O8 1°; S6-C7-C9-C10 130°; C7-C9-C10-C11 -150° | 1.21
3: C1-S2-C5-S6 -64°; S2-C5-S6-C7 100°; C5-S6-C7-O8 -4°; S6-C7-C9-C10 166°; C7-C9-C10-C11 95° | 1.67
4: C1-S2-C5-S6 -64°; S2-C5-S6-C7 -96°; C5-S6-C7-O8 -5°; S6-C7-C9-C10 -153°; C7-C9-C10-C11 93° | 2.82
5: C1-S2-C5-S6 168°; S2-C5-S6-C7 -97°; C5-S6-C7-O8 -3°; S6-C7-C9-C10 -81°; C7-C9-C10-C11 -5° | 2.98

CS(=O)(=O)CSC(=O)CCCO:

1: C1-S2-C5-S6 -92°; S2-C5-S6-C7 86°; C5-S6-C7-O8 12°; S6-C7-C9-C10 55°; C7-C9-C10-C11 65°; hydrogen bond O12-H···O3 2.13 Å | 0.00
2: C1-S2-C5-S6 122°; S2-C5-S6-C7 -77°; C5-S6-C7-O8 -6°; S6-C7-C9-C10 -131°; C7-C9-C10-C11 49°; hydrogen bond O12-H···O4 2.08 Å | 1.36
3: C1-S2-C5-S6 64°; S2-C5-S6-C7 -101°; C5-S6-C7-O8 5°; S6-C7-C9-C10 -59°; C7-C9-C10-C11 -65° | 3.23
4: C1-S2-C5-S6 -123°; S2-C5-S6-C7 74°; C5-S6-C7-O8 14°; S6-C7-C9-C10 80°; C7-C9-C10-C11 67°; hydrogen bond O12-H···O4 2.27 Å | 3.36
5: C1-S2-C5-S6 -127°; S2-C5-S6-C7 74°; C5-S6-C7-O8 8°; S6-C7-C9-C10 86°; C7-C9-C10-C11 68° | 3.53

CS(=O)(=O)CSC(=O)COc1ccccc1:

1: C1-S2-C5-S6 60°; S2-C5-S6-C7 -103°; C5-S6-C7-O8 1°; S6-C7-C9-O10 -28°; C7-C9-O10-C11 -72° | 0.00
2: C1-S2-C5-S6 56°; S2-C5-S6-C7 88°; C5-S6-C7-O8 14°; S6-C7-C9-O10 15°; C7-C9-O10-C11 78° | 0.32
3: C1-S2-C5-S6 167°; S2-C5-S6-C7 -92°; C5-S6-C7-O8 -8°; S6-C7-C9-O10 -11°; C7-C9-O10-C11 -84° | 1.70
4: C1-S2-C5-S6 123°; S2-C5-S6-C7 -76°; C5-S6-C7-O8 -7°; S6-C7-C9-O10 -174°; C7-C9-O10-C11 75° | 3.25